## Conformers of COC(=O)C[C@H](NC(C)=O)Oc1cn[nH]c1CO, computed (gas phase, atoms numbered as in the SMILES, hydrogens last, from a machine-learned potential, ±0.004 eV)

conformer: shape, energy above the lowest (eV)
1: C1-O2-C3-O4 0°; O2-C3-C5-C6 173°; C3-C5-C6-N7 58°; C5-C6-N7-C8 138°; C6-N7-C8-C9 167°; hydrogen bond O18-H···O4 1.91 Å, 0.000
2: C1-O2-C3-O4 1°; O2-C3-C5-C6 -147°; C3-C5-C6-N7 -178°; C5-C6-N7-C8 78°; C6-N7-C8-C9 177°; hydrogen bond O18-H···O4 1.96 Å, 0.084
3: C1-O2-C3-O4 1°; O2-C3-C5-C6 -158°; C3-C5-C6-N7 -174°; C5-C6-N7-C8 86°; C6-N7-C8-C9 176°; hydrogen bond O18-H···O4 1.97 Å, 0.101
4: C1-O2-C3-O4 -4°; O2-C3-C5-C6 -143°; C3-C5-C6-N7 -166°; C5-C6-N7-C8 76°; C6-N7-C8-C9 174°; hydrogen bond O18-H···O4 1.98 Å, 0.120
5: C1-O2-C3-O4 -1°; O2-C3-C5-C6 147°; C3-C5-C6-N7 60°; C5-C6-N7-C8 121°; C6-N7-C8-C9 -178°; hydrogen bond N7-H···O4 2.14 Å, 0.128